# Computed molecules in contact (gas phase, best geometry found, against the relaxed molecules far apart, from a machine-learned potential, ±0.1 kcal/mol)

| pair | interaction energy (kcal/mol) | closest contact |
| --- | --- | --- |
| C/N=C(/[SiH3])CO with NC=O | -11.3 | H···O 1.90 Å |